Computed bond lengths and angles (gas phase, atoms numbered as in the SMILES, hydrogens last)

C=C[C@@H](C[C@H](C=C)C(F)F)c1ccco1:

bond     length (Å)
C1=C2    1.331
C2-C3    1.505
C3-C4    1.537
C4-C5    1.530
C5-C6    1.501
C6=C7    1.332
C5-C8    1.514
C8-F9    1.362
C8-F10   1.360
C3-C11   1.491
C11:C12  1.356
C12:C13  1.434
C13:C14  1.353
C14:O15  1.362
O15:C11  1.364

angle       value (degrees)
C1-C2-C3    124.2
C2-C3-C4    111.2
C2-C3-C11   110.8
C4-C3-C11   110.3
C3-C4-C5    112.4
C4-C5-C6    111.9
C4-C5-C8    110.8
C6-C5-C8    109.5
C5-C6-C7    124.1
C5-C8-F9    110.7
C5-C8-F10   110.5
F9-C8-F10   106.8
C3-C11-C12  133.3
C3-C11-O15  116.6

C=C[C@H](C[C@H](C=C)C(F)F)c1ccco1:

bond     length (Å)
C1=C2    1.332
C2-C3    1.506
C3-C4    1.531
C4-C5    1.533
C5-C6    1.500
C6=C7    1.331
C5-C8    1.513
C8-F9    1.361
C8-F10   1.358
C3-C11   1.496
C11:C12  1.358
C12:C13  1.433
C13:C14  1.353
C14:O15  1.362
O15:C11  1.366

angle       value (degrees)
C1-C2-C3    126.3
C2-C3-C4    113.2
C2-C3-C11   108.9
C4-C3-C11   111.8
C3-C4-C5    113.0
C4-C5-C6    111.3
C4-C5-C8    109.5
C6-C5-C8    109.4
C5-C6-C7    124.6
C5-C8-F9    110.5
C5-C8-F10   110.4
F9-C8-F10   106.7
C3-C11-C12  133.0
C3-C11-O15  117.1

C=C[C@@H](C[C@H](C=C)C(F)F)c1cccs1:

bond     length (Å)
C1=C2    1.331
C2-C3    1.504
C3-C4    1.537
C4-C5    1.530
C5-C6    1.501
C6=C7    1.332
C5-C8    1.514
C8-F9    1.360
C8-F10   1.362
C3-C11   1.503
C11:C12  1.367
C12:C13  1.423
C13:C14  1.364
C14:S15  1.714
S15:C11  1.724

angle       value (degrees)
C1-C2-C3    124.3
C2-C3-C4    111.0
C2-C3-C11   111.4
C4-C3-C11   110.9
C3-C4-C5    112.4
C4-C5-C6    111.9
C4-C5-C8    110.9
C6-C5-C8    109.5
C5-C6-C7    124.0
C5-C8-F9    110.5
C5-C8-F10   110.7
F9-C8-F10   106.8
C3-C11-C12  127.4
C3-C11-S15  122.0